## Calculated enthalpies of isomers (gas phase, 298.15 K)

### C12H17N3OS (±0.3 kcal/mol)

isomer: relative enthalpy (kcal/mol)
CSc1c(O)cccc1/C=N/C1(NN)CCC1: 0.0
CSc1c(O)cccc1/C=N\C1(NN)CCC1: 6.2

### C14H20N2S2 (±0.3 kcal/mol)

C(=N/[C@@H]1CC[C@@H]2CCNC[C@H]2SC1)/c1cccs1: 0.0
C(=N/[C@@H]1CC[C@H]2CCNC[C@H]2SC1)/c1cccs1: 0.0
C(=N/[C@@H]1CC[C@H]2CCNC[C@@H]2SC1)/c1cccs1: 0.8
C(=N/[C@@H]1CC[C@@H]2CCNC[C@@H]2SC1)/c1cccs1: 5.1

### C5H7NO (±0.17 kcal/mol)

C/N=C/C=C/C=O: 0.0
C/N=C/C=C\C=O: 3.5
C/N=C\C=C\C=O: 4.6
C/N=C\C=C/C=O: 7.7

### C10H8ClNO (±0.2 kcal/mol)

N#Cc1ccc(/C=C/[C@@H](O)Cl)cc1: 0.0
N#Cc1ccc(/C=C\[C@@H](O)Cl)cc1: 1.5

### C7H14N2Si (±0.5 kcal/mol)

CC[Si](C)(C)c1cc[nH]n1: 0.0
C[Si](C)(C)N1C=CNC=C1: 1.8
N#C[C@@](N)(C[SiH3])C1CCC1: 38.4

### C5H8BrNO (±0.18 kcal/mol)

C/N=C(\Br)CC(C)=O: 0.0
C/N=C(/Br)CC(C)=O: 6.0